**Computed deprotonation enthalpies (gas phase, 298.15 K, machine-learned potential, ±2 kJ/mol)**

NCC1CCN(Cl)C(=O)C1:

ion formed              atom  deprotonation enthalpy (kJ/mol)
NCC1[CH-]C(=O)N(Cl)CC1  C     1515
[NH-]CC1CCN(Cl)C(=O)C1  N     1602

O=C(O)N1CCC(F)C1:

ion formed           atom  deprotonation enthalpy (kJ/mol)
O=C([O-])N1CCC(F)C1  O     1444